Computed electron affinities of radicals (isolated molecules, 298.15 K, from a machine-learned potential, ±0.02 eV)

radical: anion; electron affinity (eV)
- [O]P(=O)(O)C1CCCC1: O=P([O-])(O)C1CCCC1; 4.159